Geometry (calculated, isolated molecules, Å, at the energy minimum):

29
C13H14S2
C 0.754 0.903 -1.809
H 3.587 2.294 -0.693
C 2.113 2.945 -2.126
H 2.005 -1.204 2.388
H 2.486 3.901 -2.453
C 2.665 2.093 -1.214
H -2.186 1.047 2.018
C -2.184 0.403 1.135
C 1.878 0.921 -1.030
C -1.184 -0.703 1.321
S 0.641 2.336 -2.758
H -0.751 -4.016 0.705
H -3.184 -0.019 1.035
C -1.470 -2.006 0.916
H -0.284 -0.651 -2.859
C 1.034 -1.432 1.970
S -1.982 0.414 -1.673
C -0.274 -0.174 -1.878
H -2.443 -2.227 0.498
C -1.887 1.276 -0.086
H -0.899 1.734 -0.012
H -2.616 2.082 -0.152
H -0.042 -0.935 -1.135
H 0.312 0.578 2.174
C 0.742 -2.726 1.551
H 2.123 0.118 -0.350
H 1.484 -3.507 1.640
C -0.515 -3.012 1.027
C 0.077 -0.430 1.853

Structure: c1ccc(CCSCc2cccs2)cc1

36
C11H13N7O4S
N 0.306 2.518 1.138
N 1.120 -0.192 -1.477
C -0.080 2.575 -0.284
H 0.924 3.273 1.398
O -3.219 0.555 -1.592
H 3.140 0.126 -1.659
O -0.087 -2.494 1.783
N 1.884 -1.511 1.735
C 2.374 -0.637 -1.624
C -1.778 1.485 1.149
O -2.222 -0.828 1.605
C 0.155 -1.099 -1.438
N 0.967 -3.487 1.845
H -2.225 2.714 -0.539
H 1.896 -3.973 -1.682
H -2.839 1.558 1.368
H 0.562 0.662 1.463
N -0.034 -0.159 1.613
C -1.398 0.044 1.472
H 0.621 2.011 -0.894
N 2.045 -2.864 1.815
C 0.583 -1.363 1.716
C -0.934 2.507 1.917
H -1.856 -1.316 -0.956
H -0.451 -3.170 -1.472
C 0.378 -2.477 -1.515
O -1.174 1.333 -2.786
N -1.158 -0.648 -1.247
S -1.814 0.803 -1.633
H -0.741 2.212 2.948
H -1.455 3.471 1.919
H 3.742 -2.277 -1.790
C -1.486 1.946 -0.300
H -0.141 3.597 -0.660
C 1.683 -2.915 -1.637
C 2.710 -1.978 -1.700

Structure: O=C(Nc1nnno1)[C@H]1CNC[C@H]1S(=O)(=O)Nc1ccccn1

33
C14H17NO
H -1.146 0.104 0.326
H -0.442 -0.339 -4.191
H 3.416 0.754 0.645
H -3.137 1.501 -0.386
H 0.400 -3.593 3.045
C 2.936 -1.538 2.915
H -0.894 -2.299 1.370
H -2.197 1.165 -3.246
C 2.850 0.044 1.238
H -2.195 2.956 -0.046
C 0.818 0.733 -0.023
O -1.298 -1.426 -2.732
C 1.577 -1.739 2.757
C 0.365 -2.521 3.232
C -1.193 1.530 -1.317
H -1.217 -1.047 2.588
C -0.497 0.732 -0.280
C -0.557 -0.274 -3.110
N 3.561 -0.636 2.142
H 0.067 -2.344 4.263
H -0.779 3.183 -2.731
C 1.468 -0.080 1.000
H 1.471 1.384 -0.594
C -1.254 1.000 -2.740
C -2.440 2.222 -0.814
H 3.548 -2.070 3.632
C -0.425 2.214 -2.411
C -0.453 -1.701 2.167
H 0.648 2.091 -2.447
H 0.442 -0.297 -2.666
H -2.948 2.738 -1.629
C 0.857 -1.021 1.819
H -1.353 -1.423 -1.774

Structure: C[C@]1(/C=C/c2cncc3c2CC3)C[C@H]1CO